Conformers, computed (gas phase, atoms numbered as in the SMILES, hydrogens last, machine-learned potential, ±0.1 kcal/mol):

Cc1cccc(S(=O)(=O)NCBr)c1

conformer: shape | relative energy (kcal/mol)
1: C5-C6-S7-O8 -32°; C6-S7-N10-C11 73°; S7-N10-C11-Br12 -86° | 0.00
2: C5-C6-S7-O8 -148°; C6-S7-N10-C11 -73°; S7-N10-C11-Br12 87° | 0.12
3: C5-C6-S7-O8 -15°; C6-S7-N10-C11 -71°; S7-N10-C11-Br12 87° | 0.17
4: C5-C6-S7-O8 -26°; C6-S7-N10-C11 67°; S7-N10-C11-Br12 146° | 3.62
5: C5-C6-S7-O8 -24°; C6-S7-N10-C11 -65°; S7-N10-C11-Br12 -155° | 3.63

Cc1cccc(S(=O)(=O)NCC#N)c1

1: C5-C6-S7-O8 -165°; C6-S7-N10-C11 68°; S7-N10-C11-C12 -84° | 0.00
2: C5-C6-S7-O8 -167°; C6-S7-N10-C11 66°; S7-N10-C11-C12 -84° | 0.14
3: C5-C6-S7-O8 -160°; C6-S7-N10-C11 97°; S7-N10-C11-C12 -81° | 1.59
4: C5-C6-S7-O8 -163°; C6-S7-N10-C11 64°; S7-N10-C11-C12 174° | 1.60
5: C5-C6-S7-O8 -138°; C6-S7-N10-C11 -83°; S7-N10-C11-C12 171° | 2.04

Cc1cccc(S(=O)(=O)NCCN)c1

1: C5-C6-S7-O8 -16°; C6-S7-N10-C11 -62°; S7-N10-C11-C12 178°; N10-C11-C12-N13 -58°; C11-C12-N13-H26 -77° | 0.00
2: C5-C6-S7-O8 168°; C6-S7-N10-C11 -61°; S7-N10-C11-C12 100°; N10-C11-C12-N13 54°; C11-C12-N13-H26 76° | 0.37
3: C5-C6-S7-O8 -40°; C6-S7-N10-C11 88°; S7-N10-C11-C12 90°; N10-C11-C12-N13 57°; C11-C12-N13-H26 -161° | 1.20
4: C5-C6-S7-O8 -37°; C6-S7-N10-C11 84°; S7-N10-C11-C12 175°; N10-C11-C12-N13 -57°; C11-C12-N13-H26 -75° | 1.20
5: C5-C6-S7-O8 -11°; C6-S7-N10-C11 -88°; S7-N10-C11-C12 -79°; N10-C11-C12-N13 -49°; C11-C12-N13-H26 -151° | 2.25

Cc1cccc(S(=O)(=O)NCCO)c1

1: C5-C6-S7-O8 -155°; C6-S7-N10-C11 54°; S7-N10-C11-C12 80°; N10-C11-C12-O13 -81°; C11-C12-O13-H26 66°; hydrogen bond O13-H···O8 1.90 Å | 0.00
2: C5-C6-S7-O8 -31°; C6-S7-N10-C11 63°; S7-N10-C11-C12 173°; N10-C11-C12-O13 61°; C11-C12-O13-H26 -171° | 0.53
3: C5-C6-S7-O8 15°; C6-S7-N10-C11 62°; S7-N10-C11-C12 -97°; N10-C11-C12-O13 -57°; C11-C12-O13-H26 171° | 0.88
4: C5-C6-S7-O8 32°; C6-S7-N10-C11 -73°; S7-N10-C11-C12 -79°; N10-C11-C12-O13 82°; C11-C12-O13-H26 -54°; hydrogen bond O13-H···O9 1.89 Å | 1.28
5: C5-C6-S7-O8 -146°; C6-S7-N10-C11 -74°; S7-N10-C11-C12 -82°; N10-C11-C12-O13 82°; C11-C12-O13-H26 -52°; hydrogen bond O13-H···O9 1.90 Å | 1.34

Cc1cccc(S(=O)(=O)NCc2ccccc2)c1

1: C5-C6-S7-O8 -41°; C6-S7-N10-C11 90°; S7-N10-C11-C12 -71°; N10-C11-C12-C13 -54° | 0.00
2: C5-C6-S7-O8 174°; C6-S7-N10-C11 -91°; S7-N10-C11-C12 71°; N10-C11-C12-C13 -124° | 0.04
3: C5-C6-S7-O8 7°; C6-S7-N10-C11 90°; S7-N10-C11-C12 -71°; N10-C11-C12-C13 -54° | 0.67
4: C5-C6-S7-O8 155°; C6-S7-N10-C11 63°; S7-N10-C11-C12 174°; N10-C11-C12-C13 -63° | 1.20
5: C5-C6-S7-O8 159°; C6-S7-N10-C11 -62°; S7-N10-C11-C12 -171°; N10-C11-C12-C13 64° | 1.20

N#CCNS(=O)(=O)c1cccc(N)c1

1: C2-C3-N4-S5 -86°; C3-N4-S5-O6 -54°; N4-S5-C8-C9 -99°; C11-C12-N13-H21 159° | 0.00
2: C2-C3-N4-S5 -79°; C3-N4-S5-O6 -144°; N4-S5-C8-C9 90°; C11-C12-N13-H21 -154° | 1.10
3: C2-C3-N4-S5 174°; C3-N4-S5-O6 178°; N4-S5-C8-C9 -92°; C11-C12-N13-H21 -158° | 1.12
4: C2-C3-N4-S5 173°; C3-N4-S5-O6 162°; N4-S5-C8-C9 -70°; C11-C12-N13-H21 -158° | 1.89
5: C2-C3-N4-S5 79°; C3-N4-S5-O6 10°; N4-S5-C8-C9 -90°; C11-C12-N13-H21 -164° | 1.92